Geometry and vibrations, computed (isolated molecules, Å, at the energy minimum):

**NCC(=O)c1cccc(CN)c1, C9H12N2O**

24
C9H12N2O
H -0.0773 -2.8268 2.5339
H -2.1433 -0.5439 -3.9460
C -0.0526 -1.9597 1.8890
C -0.3867 -0.9470 -0.2694
C 0.3681 -0.7309 2.3947
C 0.4117 0.3971 1.5818
H -0.6210 -0.7973 -4.3784
H 1.8297 3.4071 1.5193
C -0.4286 -2.0702 0.5607
C -0.8043 0.1291 -2.5938
C -0.8002 -1.1024 -1.6961
H -0.0523 2.3255 2.3605
H -0.7522 -3.0118 0.1415
H 1.3473 1.5612 3.0952
N 1.6315 2.4796 1.1702
H 2.5219 2.0215 1.0239
H 0.0854 1.1603 -0.3781
C 0.8370 1.7315 2.1413
C 0.0324 0.2790 0.2448
O -1.1349 -2.1838 -2.1362
H -1.4505 0.8817 -2.1368
H 0.6697 -0.6509 3.4316
N -1.2300 -0.1079 -3.9563
H 0.1992 0.5591 -2.5972

Vibrational wavenumbers, cm⁻¹: 33, 48, 66, 112, 128, 178, 204, 245, 274, 316, 340, 413, 425, 463, 480, 565, 615, 671, 707, 758, 805, 852, 877, 907, 936, 950, 960, 999, 1009, 1016, 1019, 1070, 1114, 1152, 1173, 1179, 1183, 1208, 1275, 1294, 1338, 1346, 1385, 1399, 1427, 1464, 1471, 1514, 1522, 1636, 1650, 1662, 1679, 1746, 2998, 3042, 3057, 3084, 3172, 3195, 3207, 3213, 3503, 3505, 3578, 3593
Zero-point energy: 126.4 kcal/mol
Entropy at 298.15 K (vibrations below 60 cm^-1 counted as 60): 456.7 J/(mol K)
Rotational constants (GHz): 1.443, 0.587, 0.426

**NCC(=O)c1cccc(F)c1, C8H8FNO**

19
C8H8FNO
C -0.8679 -0.9937 -0.3196
F -1.0537 3.1283 2.1698
O -2.0408 -1.1971 -0.0849
C -0.3337 2.2655 1.4377
C 1.7441 1.6631 0.4361
C 0.9991 2.5574 1.1937
C 1.1580 0.5040 -0.0622
N -0.7903 -3.1411 -1.6099
H 2.7845 1.8720 0.2338
H 1.4291 3.4643 1.5917
C -0.9430 1.1267 0.9571
H 0.8009 -2.3042 -0.5628
H 1.7527 -0.1795 -0.6494
H 0.3481 -1.4458 -2.0124
C -0.0598 -1.9810 -1.1521
C -0.1862 0.2338 0.1960
H -1.1408 -3.6538 -0.8111
H -1.9835 0.9207 1.1587
H -1.6167 -2.8396 -2.1103

Vibrational wavenumbers, cm⁻¹: 39, 75, 137, 147, 200, 242, 278, 322, 412, 425, 486, 505, 536, 616, 665, 695, 768, 798, 870, 899, 923, 942, 944, 995, 1019, 1036, 1101, 1148, 1174, 1181, 1199, 1288, 1299, 1344, 1380, 1400, 1469, 1481, 1523, 1638, 1656, 1680, 1750, 3039, 3082, 3198, 3213, 3221, 3222, 3507, 3582
Zero-point energy: 92.6 kcal/mol
Entropy at 298.15 K (vibrations below 60 cm^-1 counted as 60): 413.3 J/(mol K)
Rotational constants (GHz): 2.606, 0.615, 0.500

**NCC(=O)c1cccc([N+](=O)[O-])c1, C8H8N2O3**

21
C8H8N2O3
O 0.8308 -4.1841 -0.5525
O 2.0455 -2.5592 -1.3135
H -1.1082 -3.5567 0.6805
H 0.2778 4.0485 -1.1110
C 0.4196 -0.6757 -0.2669
N 1.0817 -2.9987 -0.7043
C 0.9693 2.2170 -0.6086
C -0.2423 1.7223 0.1691
O -1.0194 2.5030 0.6761
H 0.9212 1.8035 -1.6185
H 1.2966 -0.3789 -0.8197
C -0.4589 0.2460 0.2971
C -0.9484 -2.4944 0.5870
H -2.2412 0.5292 1.4326
C -1.5758 -0.2062 1.0038
N 1.1053 3.6532 -0.6833
H 1.8660 1.7905 -0.1529
C 0.1535 -2.0264 -0.1092
H -2.6839 -1.9063 1.6951
H 1.1291 4.0382 0.2522
C -1.8184 -1.5647 1.1472

Vibrational wavenumbers, cm⁻¹: 37, 49, 74, 112, 130, 182, 206, 243, 312, 334, 382, 425, 443, 466, 548, 580, 659, 689, 716, 747, 800, 832, 892, 904, 938, 951, 973, 1006, 1017, 1020, 1106, 1123, 1166, 1175, 1178, 1251, 1312, 1347, 1383, 1389, 1400, 1463, 1469, 1517, 1593, 1630, 1665, 1680, 1754, 3037, 3079, 3202, 3216, 3236, 3236, 3508, 3583
Zero-point energy: 99.2 kcal/mol
Entropy at 298.15 K (vibrations below 60 cm^-1 counted as 60): 453.5 J/(mol K)
Rotational constants (GHz): 1.498, 0.468, 0.358

**NCCC(=O)c1cccc(C(F)(F)F)c1, C10H10F3NO**

25
C10H10F3NO
F -0.7163 3.5429 -2.0635
H 1.7206 -0.0040 1.5026
C -0.0865 1.2789 -2.0975
H 1.3906 -1.9094 3.0944
C -0.8239 -1.3197 -1.4762
F 0.4959 2.8867 -3.7147
O -0.3158 -2.2512 1.0885
H -1.0991 -2.3301 -1.2111
C -0.6977 0.4873 -3.0614
H -0.9583 -1.8890 3.3311
C 0.2688 2.7024 -2.4109
C 0.8469 -0.9693 3.2291
C 0.1583 0.7812 -0.8224
H -0.3956 -1.4281 4.7836
C -1.0652 -0.8172 -2.7453
H 0.6382 1.4134 -0.0904
H 0.1773 0.6662 2.0140
C 0.7318 -0.2665 1.8896
C -0.2102 -0.5240 -0.5064
N -0.4781 -1.1435 3.8176
F 1.3643 3.0984 -1.7531
H -1.5377 -1.4371 -3.4932
C 0.0351 -1.1122 0.8486
H -0.8782 0.8843 -4.0495
H 1.4350 -0.3402 3.8965

Vibrational wavenumbers, cm⁻¹: 4, 36, 50, 93, 121, 154, 166, 208, 256, 309, 317, 330, 335, 390, 418, 448, 486, 496, 564, 590, 646, 658, 681, 709, 745, 824, 834, 873, 902, 933, 936, 965, 1017, 1017, 1022, 1066, 1095, 1118, 1127, 1177, 1182, 1188, 1211, 1232, 1250, 1321, 1350, 1355, 1364, 1405, 1432, 1448, 1470, 1508, 1526, 1640, 1658, 1661, 1743, 3011, 3033, 3082, 3089, 3197, 3212, 3215, 3218, 3513, 3598
Zero-point energy: 119.0 kcal/mol
Entropy at 298.15 K (vibrations below 60 cm^-1 counted as 60): 491.2 J/(mol K)
Rotational constants (GHz): 1.112, 0.300, 0.252